Computed positions (Å), relaxed molecules. Atoms in the order of the SMILES, hydrogens last

atom x y z
C1 -1.778 -4.508 1.345
O2 -0.857 -4.053 0.371
C3 -0.629 -2.719 0.314
C4 -1.242 -1.780 1.143
C5 -0.935 -0.432 0.994
C6 -0.027 -0.002 0.031
C7 0.287 1.429 -0.117
N8 -0.337 2.289 0.704
C9 -0.048 3.581 0.565
C10 0.856 4.048 -0.378
C11 1.444 3.078 -1.175
C12 2.436 3.436 -2.233
O13 2.787 4.569 -2.450
N14 1.173 1.780 -1.060
C15 0.581 -0.957 -0.795
C16 0.284 -2.299 -0.657
H17 -1.439 -4.262 2.352
H18 -2.768 -4.082 1.179
H19 -1.823 -5.586 1.231
H20 -1.951 -2.080 1.898
H21 -1.407 0.300 1.632
H22 -0.560 4.259 1.234
H23 1.098 5.091 -0.499
H24 2.823 2.575 -2.800
H25 1.286 -0.632 -1.545
H26 0.746 -3.043 -1.289

SMILES: COc1ccc(-c2nccc(C=O)n2)cc1

atom x y z
C1 3.179 2.467 -2.290
O2 2.275 1.410 -2.540
C3 1.553 0.960 -1.475
C4 1.647 1.468 -0.185
C5 0.855 0.929 0.831
C6 -0.024 -0.112 0.572
N7 -0.767 -0.716 1.618
C8 -1.549 0.161 2.481
C9 -2.221 -0.708 1.484
S10 -3.104 -2.145 2.020
C11 -2.582 -3.272 0.714
C12 -0.109 -0.618 -0.728
C13 0.668 -0.087 -1.740
H14 3.670 2.671 -3.236
H15 3.928 2.180 -1.549
H16 2.657 3.363 -1.950
H17 2.322 2.276 0.048
H18 0.937 1.323 1.835
H19 -1.572 -0.119 3.524
H20 -1.523 1.222 2.267
H21 -2.606 -0.219 0.596
H22 -2.951 -2.945 -0.256
H23 -1.496 -3.341 0.706
H24 -3.004 -4.247 0.944
H25 -0.786 -1.434 -0.939
H26 0.605 -0.469 -2.749

SMILES: COc1ccc(N2C[C@@H]2SC)cc1

atom x y z
C1 -3.620 -0.666 1.587
C2 -2.621 -0.087 0.628
O3 -1.841 0.784 0.953
C4 -2.636 -0.644 -0.781
C5 -1.299 -0.458 -1.467
C6 -0.201 -1.214 -0.742
O7 -0.476 -2.028 0.120
C8 1.205 -0.886 -1.108
Si9 1.939 0.480 -0.004
C10 3.761 0.548 -0.408
C11 1.663 0.026 1.778
C12 1.136 2.118 -0.392
H13 -3.316 -1.688 1.816
H14 -3.655 -0.080 2.499
H15 -4.608 -0.715 1.128
H16 -2.911 -1.697 -0.742
H17 -3.428 -0.122 -1.326
H18 -1.331 -0.827 -2.495
H19 -1.025 0.596 -1.518
H20 1.277 -0.555 -2.146
H21 1.825 -1.771 -0.964
H22 3.926 0.751 -1.468
H23 4.254 -0.394 -0.167
H24 4.253 1.337 0.162
H25 0.597 0.013 2.005
H26 2.069 -0.959 2.007
H27 2.141 0.754 2.437
H28 1.182 2.346 -1.458
H29 1.648 2.922 0.140
H30 0.093 2.119 -0.077

SMILES: CC(=O)CCC(=O)C[Si](C)(C)C

atom x y z
C1 1.161 -0.446 -2.712
C2 1.161 -1.215 -1.625
C3 1.589 -0.739 -0.270
N4 0.511 -0.951 0.687
C5 -0.079 0.052 1.185
C6 0.163 1.529 0.925
O7 0.080 1.874 -0.437
C8 -1.212 1.647 -0.964
O9 -1.079 -0.104 2.079
C10 -1.383 -1.452 2.430
H11 1.463 0.592 -2.658
H12 0.856 -0.832 -3.674
H13 0.833 -2.247 -1.684
H14 1.919 0.299 -0.342
H15 2.433 -1.343 0.068
H16 -0.560 2.095 1.518
H17 1.167 1.795 1.250
H18 -1.966 2.200 -0.396
H19 -1.463 0.583 -0.955
H20 -1.201 2.000 -1.991
H21 -2.181 -1.387 3.163
H22 -0.509 -1.943 2.850
H23 -1.706 -2.009 1.554

SMILES: C=CC/N=C(\COC)OC

atom x y z
N1 0.612 -1.388 4.414
C2 0.713 -0.972 3.338
C3 0.811 -0.399 1.979
O4 1.689 -0.756 1.236
C5 -0.227 0.636 1.650
C6 -0.110 1.089 0.210
C7 -0.438 -0.035 -0.754
O8 -1.078 -1.000 -0.405
C9 0.070 0.127 -2.175
N10 -0.338 -0.889 -3.115
H11 -1.206 0.199 1.851
H12 -0.101 1.465 2.351
H13 0.888 1.470 -0.006
H14 -0.811 1.904 0.015
H15 -0.235 1.112 -2.534
H16 1.161 0.159 -2.116
H17 -0.056 -1.798 -2.770
H18 -1.347 -0.923 -3.167

SMILES: N#CC(=O)CCC(=O)CN

atom x y z
C1 1.409 1.811 1.071
C2 0.951 0.755 0.717
C3 0.407 -0.527 0.271
N4 -1.048 -0.468 0.172
C5 -1.533 -0.679 -0.979
H6 1.808 2.742 1.389
H7 0.874 -0.807 -0.681
H8 0.658 -1.291 1.007
H9 -0.917 -0.884 -1.859
H10 -2.609 -0.653 -1.106

SMILES: C#CCN=C

atom x y z
C1 -3.033 1.124 -2.757
C2 -1.841 0.535 -2.770
C3 -1.189 0.030 -1.529
O4 -0.743 -1.263 -1.753
C5 -0.555 -2.032 -0.565
C6 0.518 -1.489 0.323
C7 0.285 -1.113 1.580
C8 1.318 -0.536 2.468
C9 2.482 -1.310 2.915
O10 2.608 -0.319 1.893
O11 -0.038 0.861 -1.256
C12 -0.072 1.631 -0.149
C13 1.245 2.314 0.056
O14 -1.025 1.725 0.582
H15 -3.582 1.254 -1.834
H16 -3.485 1.496 -3.664
H17 -1.276 0.405 -3.684
H18 -1.854 0.091 -0.667
H19 -1.499 -2.096 -0.017
H20 -0.296 -3.026 -0.925
H21 1.507 -1.371 -0.101
H22 -0.713 -1.183 1.995
H23 0.982 0.275 3.107
H24 2.966 -1.063 3.851
H25 2.579 -2.330 2.568
H26 1.949 1.586 0.458
H27 1.123 3.128 0.763
H28 1.638 2.678 -0.890

SMILES: C=C[C@@H](OC/C=C/[C@H]1CO1)OC(C)=O

atom x y z
C1 1.694 1.763 0.231
Si2 1.225 -0.039 0.364
C3 1.915 -0.978 -1.099
C4 1.908 -0.760 1.946
C5 -0.629 -0.184 0.375
C6 -1.326 -1.487 0.035
C7 -1.411 -0.323 -0.910
C8 -2.705 0.366 -1.117
C9 -3.072 1.457 -0.452
Cl10 -4.599 2.227 -0.704
H11 1.291 2.336 1.068
H12 1.306 2.201 -0.689
H13 2.777 1.891 0.234
H14 3.005 -0.945 -1.081
H15 1.620 -2.029 -1.086
H16 1.590 -0.548 -2.047
H17 1.664 -1.820 2.030
H18 1.495 -0.254 2.821
H19 2.993 -0.661 1.987
H20 -1.138 0.382 1.147
H21 -2.217 -1.730 0.596
H22 -0.724 -2.335 -0.260
H23 -0.825 -0.431 -1.816
H24 -3.378 -0.048 -1.857
H25 -2.458 1.950 0.285

SMILES: C[Si](C)(C)[C@@H]1C[C@H]1/C=C/Cl